Calculated forces (eV/Å, ±0.009) and positions (Å), distorted molecules. Atoms in the order of the SMILES, hydrogens last

# FC(F)(F)OC=C=Cc1ccco1

Energy above the relaxed shape: 2.11 eV

atom Fx Fy Fz x y z
F1 2.23 2.04 -4.38 3.32 1.51 -2.49
C2 -3.45 -3.01 4.07 2.62 1.03 -1.62
F3 -0.22 0.15 -0.18 3.09 -0.20 -1.31
F4 1.53 0.27 -0.72 1.29 0.84 -1.95
O5 -0.27 -0.22 0.00 2.67 1.84 -0.55
C6 -0.32 2.09 5.02 1.87 1.45 0.49
C7 0.24 -1.17 -1.39 1.13 0.41 0.84
C8 1.05 2.67 0.00 0.42 -0.74 0.97
C9 -1.37 -0.82 -0.42 -0.98 -0.77 0.67
C10 -0.03 11.93 -4.57 -1.89 -1.85 0.75
C11 -3.13 1.10 -1.02 -3.08 -1.28 0.32
C12 -0.06 -1.18 -0.04 -2.89 0.07 -0.04
O13 0.05 -1.87 0.38 -1.58 0.40 0.18
H14 -0.34 -1.85 -2.39 2.01 2.26 1.39
H15 -0.07 -0.38 0.03 0.90 -1.58 1.42
H16 1.94 -9.36 4.77 -1.72 -2.62 1.19
H17 1.42 0.73 -0.06 -4.09 -1.79 0.29
H18 0.80 -1.13 0.89 -3.52 0.85 -0.55

# C=C(C)C[C@@H](C#N)CN

Energy above the relaxed shape: 1.01 eV

atom Fx Fy Fz x y z
C1 0.02 -0.02 0.00 2.55 0.01 0.10
C2 -0.14 0.14 0.07 1.45 0.11 -0.64
C3 -0.03 0.01 0.01 1.20 1.28 -1.55
C4 1.30 -1.33 0.57 0.40 -0.97 -0.62
C5 -2.66 5.77 -4.83 -0.90 -0.61 -0.03
C6 -0.18 -1.46 0.69 -1.95 -1.54 -0.21
N7 -0.34 0.01 -0.23 -2.72 -2.41 -0.21
C8 0.50 -0.59 1.78 -0.93 0.13 1.25
N9 0.02 -0.16 -0.33 -2.24 0.65 1.61
H10 0.00 0.00 -0.01 2.72 -0.84 0.75
H11 -0.02 -0.01 -0.01 3.32 0.77 0.07
H12 -0.01 -0.01 -0.01 0.33 1.85 -1.23
H13 0.01 -0.01 0.00 2.06 1.95 -1.56
H14 0.00 0.00 0.00 1.01 0.94 -2.57
H15 -0.23 0.06 0.12 0.29 -1.38 -1.63
H16 0.75 -0.30 -0.22 0.71 -1.78 0.03
H17 0.88 -2.23 1.84 -1.33 0.33 -0.83
H18 0.00 -0.12 -0.21 -0.21 0.94 1.26
H19 0.08 0.27 0.80 -0.56 -0.65 1.93
H20 -0.02 0.01 -0.01 -2.91 -0.10 1.73
H21 0.07 -0.03 -0.03 -2.20 1.15 2.49

# C=CCC/C(=N\C)Oc1ccccc1

Energy above the relaxed shape: 0.37 eV

atom Fx Fy Fz x y z
C1 -1.02 0.40 0.53 -2.12 -2.15 0.60
C2 0.46 -1.14 1.63 -0.94 -2.74 0.50
C3 0.03 2.30 -2.60 -0.07 -2.78 -0.67
C4 0.13 -1.49 0.43 1.26 -2.00 -0.46
C5 -0.04 1.63 1.79 1.03 -0.59 -0.10
N6 -0.44 -0.84 -0.79 1.35 0.03 0.98
C7 1.80 1.89 -0.31 1.97 -0.74 2.07
O8 0.24 -0.15 0.00 0.38 0.07 -1.10
C9 -0.55 -0.22 0.37 -0.06 1.37 -0.86
C10 -0.23 0.33 0.37 0.46 2.38 -1.65
C11 0.83 0.38 -0.60 -0.05 3.68 -1.49
C12 -0.03 0.10 -0.56 -1.04 3.94 -0.58
C13 0.97 -1.02 -0.39 -1.58 2.91 0.17
C14 0.56 0.69 -0.64 -1.10 1.61 0.06
H15 0.49 0.11 -0.91 -2.70 -2.19 1.55
H16 -0.07 -0.07 0.21 -2.53 -1.61 -0.25
H17 -0.25 0.31 -0.32 -0.55 -3.28 1.38
H18 0.60 -0.84 1.07 -0.60 -2.25 -1.54
H19 0.04 -0.72 0.00 0.17 -3.76 -1.01
H20 -0.24 0.65 -0.50 1.84 -2.54 0.32
H21 -0.08 -0.36 -0.20 1.86 -1.97 -1.37
H22 -0.74 0.21 0.35 2.98 -1.10 1.75
H23 -0.80 -0.92 0.32 1.40 -1.56 2.41
H24 -0.16 -0.84 -0.73 2.13 -0.01 2.91
H25 0.26 0.07 -0.32 1.25 2.13 -2.32
H26 -0.29 -0.69 0.28 0.38 4.52 -2.08
H27 -0.05 0.16 0.26 -1.45 4.94 -0.53
H28 -1.22 0.20 1.02 -2.32 3.14 0.87
H29 -0.21 -0.16 0.25 -1.46 0.79 0.64

# O=Cc1ccc(C2CC2)s1

Energy above the relaxed shape: 1.17 eV

atom Fx Fy Fz x y z
O1 1.48 0.58 0.66 -0.52 2.75 -3.54
C2 -1.48 0.08 -0.58 0.31 2.74 -2.62
C3 0.58 -1.71 3.06 0.28 1.72 -1.62
C4 -4.02 0.29 -5.52 1.08 1.61 -0.41
C5 0.85 -3.23 3.77 0.71 0.59 0.33
C6 -0.13 0.92 -0.89 -0.31 -0.21 -0.09
C7 -0.52 -1.00 -0.23 -0.88 -1.40 0.50
C8 -5.70 -0.58 0.81 0.06 -2.42 1.14
C9 0.30 -0.12 -0.32 -0.91 -1.57 1.99
S10 -0.18 0.79 -1.13 -0.89 0.42 -1.55
H11 -0.38 -0.25 -0.71 1.06 3.54 -2.38
H12 3.80 2.88 0.97 1.85 2.21 -0.35
H13 0.00 0.43 0.19 1.27 0.23 1.18
H14 0.10 -0.15 0.58 -1.69 -1.78 -0.12
H15 0.92 0.60 -0.40 -0.29 -3.47 1.13
H16 3.93 0.52 0.13 1.00 -2.10 1.17
H17 0.38 -0.13 -0.34 -1.79 -2.00 2.46
H18 0.06 0.07 -0.06 -0.48 -0.76 2.57

# CC(=O)C[C@@H](F)Cc1ccccc1

Energy above the relaxed shape: 1.92 eV

atom Fx Fy Fz x y z
C1 -1.92 -6.37 -1.41 3.13 0.08 0.28
C2 0.70 2.10 0.14 1.94 0.08 1.22
O3 -0.26 0.00 -0.55 1.83 -0.66 2.18
C4 -1.27 -3.66 2.76 1.00 1.30 0.93
C5 -0.41 0.21 1.25 -0.31 1.13 1.74
F6 -0.04 -0.62 -0.26 -1.04 2.33 1.53
C7 3.19 1.56 1.13 -1.22 -0.15 1.44
C8 -2.47 0.90 -3.22 -1.25 -0.42 0.03
C9 -1.10 1.85 0.85 -0.55 -1.44 -0.59
C10 4.93 -5.58 0.53 -0.67 -1.68 -1.94
C11 -3.87 4.74 -2.40 -1.38 -0.99 -2.76
C12 -2.14 0.28 -0.59 -2.07 0.15 -2.19
C13 3.63 -3.42 -0.23 -2.14 0.42 -0.83
H14 1.32 0.72 2.35 2.63 -0.29 -0.77
H15 1.38 3.43 -0.39 3.59 0.94 0.06
H16 -1.19 1.28 -0.53 3.89 -0.73 0.60
H17 -0.37 0.31 -2.25 0.76 1.28 -0.07
H18 0.90 1.57 0.35 1.48 2.16 1.23
H19 0.22 -0.17 -1.26 -0.14 1.14 2.86
H20 0.11 -0.32 0.16 -0.73 -0.94 1.99
H21 -1.61 0.31 0.46 -2.13 0.05 1.90
H22 1.06 -1.23 0.86 0.09 -2.00 0.00
H23 -1.32 1.53 0.88 -0.03 -2.55 -2.37
H24 0.33 -0.05 0.68 -1.52 -1.17 -3.84
H25 1.14 -0.60 0.25 -2.82 0.73 -2.80
H26 -0.94 1.23 0.42 -2.70 1.17 -0.38

# NCC[N+](=O)[O-]

Energy above the relaxed shape: 1.32 eV

atom Fx Fy Fz x y z
N1 -1.79 0.39 0.73 -0.86 -0.34 1.39
C2 -3.57 3.55 -3.57 -0.96 -0.21 0.03
C3 1.86 1.49 2.03 0.11 0.57 -0.71
N4 1.99 10.48 4.23 1.42 -0.26 -0.53
O5 0.07 -8.74 -3.21 1.42 -1.30 -0.93
O6 -2.73 -1.26 -1.50 2.42 0.31 0.09
H7 2.89 -2.53 1.79 -0.19 -0.99 1.48
H8 0.32 0.47 0.37 -0.64 0.52 1.84
H9 0.09 -0.53 0.58 -1.17 -1.09 -0.56
H10 1.33 -1.11 -0.20 -1.90 0.46 -0.14
H11 -0.31 -2.00 -0.75 0.32 1.62 -0.25
H12 -0.17 -0.21 -0.49 -0.03 0.68 -1.77